Computed vibrations (gas phase, harmonic)

CN(C)CCCCCS(C)(=O)=O, C8H19NO2S:

Harmonic vibrations (cm^-1): 21, 32, 64, 84, 101, 121, 186, 201, 208, 254, 256, 281, 292, 309, 337, 370, 399, 427, 447, 477, 520, 573, 707, 729, 763, 803, 844, 876, 937, 964, 975, 986, 1032, 1064, 1069, 1085, 1106, 1115, 1125, 1148, 1173, 1182, 1216, 1257, 1281, 1302, 1314, 1326, 1338, 1352, 1357, 1376, 1392, 1408, 1421, 1443, 1452, 1464, 1466, 1471, 1484, 1491, 1495, 1502, 1506, 1513, 1516, 1520, 2923, 2938, 2945, 3030, 3040, 3045, 3055, 3058, 3063, 3071, 3074, 3083, 3086, 3097, 3118, 3122, 3130, 3168, 3177
Zero-point energy: 7.472 eV
Entropy at 298.15 K (vibrations below 60 cm^-1 counted as 60): 506.9 J/(mol K)
Rotational constants (GHz): 1.537, 0.326, 0.303

COC(=O)CCCCCC(=O)OC, C9H16O4:

Harmonic vibrations (cm^-1): 16, 23, 48, 52, 90, 147, 161, 168, 173, 186, 221, 228, 268, 290, 322, 363, 402, 460, 538, 593, 608, 664, 685, 761, 828, 856, 882, 909, 940, 978, 1017, 1034, 1053, 1100, 1103, 1121, 1180, 1186, 1187, 1190, 1217, 1220, 1240, 1254, 1267, 1302, 1332, 1354, 1392, 1399, 1407, 1421, 1470, 1477, 1480, 1482, 1491, 1493, 1496, 1497, 1507, 1508, 1510, 1789, 1790, 3034, 3041, 3043, 3052, 3058, 3064, 3066, 3080, 3092, 3098, 3108, 3124, 3146, 3153, 3178, 3180
Zero-point energy: 6.779 eV
Entropy at 298.15 K (vibrations below 60 cm^-1 counted as 60): 512.8 J/(mol K)
Rotational constants (GHz): 1.010, 0.529, 0.398

COC(=O)CCCCCCO, C8H16O3:

Harmonic vibrations (cm^-1): 24, 38, 48, 86, 103, 130, 151, 161, 174, 223, 246, 258, 285, 347, 406, 463, 543, 591, 660, 740, 768, 831, 885, 893, 973, 1008, 1022, 1044, 1075, 1092, 1094, 1106, 1138, 1155, 1186, 1215, 1225, 1238, 1263, 1280, 1314, 1334, 1334, 1343, 1380, 1401, 1410, 1420, 1432, 1468, 1480, 1486, 1492, 1496, 1498, 1509, 1512, 1526, 1795, 3005, 3012, 3013, 3019, 3039, 3050, 3052, 3066, 3068, 3077, 3091, 3100, 3102, 3147, 3181, 3847
Zero-point energy: 6.488 eV
Entropy at 298.15 K (vibrations below 60 cm^-1 counted as 60): 490.0 J/(mol K)
Rotational constants (GHz): 2.765, 0.303, 0.288

COC(=O)CCCCCF, C7H13FO2:

Harmonic vibrations (cm^-1): 24, 34, 50, 86, 152, 171, 193, 222, 226, 275, 347, 378, 489, 551, 587, 661, 741, 819, 860, 897, 922, 987, 1011, 1028, 1070, 1107, 1129, 1135, 1185, 1187, 1217, 1237, 1252, 1268, 1306, 1340, 1351, 1400, 1409, 1414, 1434, 1468, 1479, 1480, 1489, 1497, 1502, 1509, 1528, 1794, 3034, 3039, 3048, 3053, 3062, 3065, 3081, 3085, 3096, 3104, 3116, 3147, 3180
Zero-point energy: 5.394 eV
Entropy at 298.15 K (vibrations below 60 cm^-1 counted as 60): 448.9 J/(mol K)
Rotational constants (GHz): 3.896, 0.451, 0.435